Bonds broken and formed, calculated (isolated molecules, 298.15 K, bond dissociation enthalpies in kJ/mol, ±1.9 kJ/mol)

O=NCC[N+](=O)[O-] + Br → O=[N+]([O-])CBr + CN=O: ΔH 45.4 kJ/mol
  broken: C-C in O=NCC[N+](=O)[O-] 245.2, Br-H in Br 364.7
  formed: C-Br in O=[N+]([O-])CBr 265.3, C-H in CN=O 299.2